Bond strengths (calculated, isolated molecules, 298.15 K, some bonds left out, ±0.5 kcal/mol)

**CNc1nnc(F)o1**

bond: radicals formed | bond dissociation enthalpy (kcal/mol)
C-F: CNc1nn[c]o1 + fluorine atom, [F] | 130.2
C-N: C[NH] + Fc1nn[c]o1 | 114.8
C-H: [CH2]Nc1nnc(F)o1 + hydrogen atom, [H] | 94.8
N-H: C[N]c1nnc(F)o1 + hydrogen atom, [H] | 88.7
C-N: methyl radical, [CH3] + [NH]c1nnc(F)o1 | 72.8

**CNc1nnc(F)s1**

C-F: CNc1nn[c]s1 + fluorine atom, [F] | 122.2
C-N: C[NH] + Fc1nn[c]s1 | 104.9
C-H: [CH2]Nc1nnc(F)s1 + hydrogen atom, [H] | 92.9
C-N: methyl radical, [CH3] + [NH]c1nnc(F)s1 | 72.4